# Effects of one substituent (calculated, gas phase, 298.15 K, ±0.6 kcal/mol)

## Bond dissociation enthalpy

substituent: molecule; product; bond dissociation enthalpy (kcal/mol)
- carbamoyl: NC(=O)c1ccc(Cc2ccccc2)nn1; NC(=O)c1[c]cc(Cc2ccccc2)nn1 + [H]; 114.3
- cyclopropyl: c1ccc(Cc2ccc(C3CC3)nn2)cc1; [c]1cc(Cc2ccccc2)nnc1C1CC1 + [H]; 110.9
- formyl: O=Cc1ccc(Cc2ccccc2)nn1; O=Cc1[c]cc(Cc2ccccc2)nn1 + [H]; 113.5
- acetyl: CC(=O)c1ccc(Cc2ccccc2)nn1; CC(=O)c1[c]cc(Cc2ccccc2)nn1 + [H]; 113.6
- hydroxy: Oc1ccc(Cc2ccccc2)nn1; Oc1[c]cc(Cc2ccccc2)nn1 + [H]; 112.8
- isopropyl: CC(C)c1ccc(Cc2ccccc2)nn1; CC(C)c1[c]cc(Cc2ccccc2)nn1 + [H]; 110.3
- cyano: N#Cc1ccc(Cc2ccccc2)nn1; N#Cc1[c]cc(Cc2ccccc2)nn1 + [H]; 112.5
- H: c1ccc(Cc2cccnn2)cc1; [c]1cnnc(Cc2ccccc2)c1 + [H]; 111.3

- cyclopropyl: C=CCCc1cccc(C2CC2)c1; C=C[CH]Cc1cccc(C2CC2)c1 + [H]; 85.1
- ethyl: C=CCCc1cccc(CC)c1; C=C[CH]Cc1cccc(CC)c1 + [H]; 85.7
- methylthio: C=CCCc1cccc(SC)c1; C=C[CH]Cc1cccc(SC)c1 + [H]; 86.7
- acetamido: C=CCCc1cccc(NC(C)=O)c1; C=C[CH]Cc1cccc(NC(C)=O)c1 + [H]; 85.4
- aminomethyl: C=CCCc1cccc(CN)c1; C=C[CH]Cc1cccc(CN)c1 + [H]; 85.9
- trifluoromethyl: C=CCCc1cccc(C(F)(F)F)c1; C=C[CH]Cc1cccc(C(F)(F)F)c1 + [H]; 85.9
- chloro: C=CCCc1cccc(Cl)c1; C=C[CH]Cc1cccc(Cl)c1 + [H]; 85.8
- methyl: C=CCCc1cccc(C)c1; C=C[CH]Cc1cccc(C)c1 + [H]; 85.7

## Oxime formation with NO

substituent: molecule; product; reaction enthalpy (kcal/mol)
- carbamoyl: COC(=O)CC(=O)c1cccc(C(N)=O)c1; COC(=O)CC(=NO)c1cccc(C(N)=O)c1 + O; -10.1
- cyano: COC(=O)CC(=O)c1cccc(C#N)c1; COC(=O)CC(=NO)c1cccc(C#N)c1 + O; -11.7
- acetamido: COC(=O)CC(=O)c1cccc(NC(C)=O)c1; COC(=O)CC(=NO)c1cccc(NC(C)=O)c1 + O; -10.0
- methoxycarbonyl: COC(=O)CC(=O)c1cccc(C(=O)OC)c1; COC(=O)CC(=NO)c1cccc(C(=O)OC)c1 + O; -10.7
- vinyl: C=Cc1cccc(C(=O)CC(=O)OC)c1; C=Cc1cccc(C(CC(=O)OC)=NO)c1 + O; -10.0
- methoxy: COC(=O)CC(=O)c1cccc(OC)c1; COC(=O)CC(=NO)c1cccc(OC)c1 + O; -9.6
- hydroxymethyl: COC(=O)CC(=O)c1cccc(CO)c1; COC(=O)CC(=NO)c1cccc(CO)c1 + O; -10.6
- H: COC(=O)CC(=O)c1ccccc1; COC(=O)CC(=NO)c1ccccc1 + O; -10.5